Enthalpies of homolysis (calculated, gas phase, 298.15 K, ±0.03 eV):

**CC(=O)ON1CCC(C#N)CC1=O**

{"bond": "N-O", "radicals_formed": "CC([O])=O + N#CC1CC[N]C(=O)C1", "enthalpy_of_homolysis_ev": 2.664}
{"bond": "C-O", "radicals_formed": "acetyl radical (C[C]=O) + N#CC1CCN([O])C(=O)C1", "enthalpy_of_homolysis_ev": 3.198}
{"bond": "C-H", "radicals_formed": "CC(=O)ON1CC[C](C#N)CC1=O + hydrogen atom ([H])", "enthalpy_of_homolysis_ev": 3.957}
{"bond": "C-H", "radicals_formed": "CC(=O)ON1[CH]CC(C#N)CC1=O + hydrogen atom ([H])", "enthalpy_of_homolysis_ev": 4.063}
{"bond": "C-H", "radicals_formed": "CC(=O)ON1CCC(C#N)[CH]C1=O + hydrogen atom ([H])", "enthalpy_of_homolysis_ev": 4.184}
{"bond": "C-C", "radicals_formed": "methyl radical ([CH3]) + N#CC1CCN(O[C]=O)C(=O)C1", "enthalpy_of_homolysis_ev": 4.191}
{"bond": "C-H", "radicals_formed": "[CH2]C(=O)ON1CCC(C#N)CC1=O + hydrogen atom ([H])", "enthalpy_of_homolysis_ev": 4.298}
{"bond": "C-H", "radicals_formed": "CC(=O)ON1C[CH]C(C#N)CC1=O + hydrogen atom ([H])", "enthalpy_of_homolysis_ev": 4.406}
{"bond": "C-C", "radicals_formed": "CC(=O)ON1CC[CH]CC1=O + [C]#N", "enthalpy_of_homolysis_ev": 5.130}

**CC(=O)ON1CCC(C(=O)O)CC1=O**

{"bond": "N-O", "radicals_formed": "CC([O])=O + O=C1CC(C(=O)O)CC[N]1", "enthalpy_of_homolysis_ev": 2.643}
{"bond": "C-O", "radicals_formed": "acetyl radical (C[C]=O) + [O]N1CCC(C(=O)O)CC1=O", "enthalpy_of_homolysis_ev": 3.169}
{"bond": "C-C", "radicals_formed": "CC(=O)ON1CC[CH]CC1=O + O=[C]O", "enthalpy_of_homolysis_ev": 3.955}
{"bond": "C-H", "radicals_formed": "CC(=O)ON1CC[C](C(=O)O)CC1=O + hydrogen atom ([H])", "enthalpy_of_homolysis_ev": 3.962}
{"bond": "C-H", "radicals_formed": "CC(=O)ON1[CH]CC(C(=O)O)CC1=O + hydrogen atom ([H])", "enthalpy_of_homolysis_ev": 4.064}
{"bond": "C-H", "radicals_formed": "CC(=O)ON1CCC(C(=O)O)[CH]C1=O + hydrogen atom ([H])", "enthalpy_of_homolysis_ev": 4.157}
{"bond": "C-C", "radicals_formed": "methyl radical ([CH3]) + O=[C]ON1CCC(C(=O)O)CC1=O", "enthalpy_of_homolysis_ev": 4.167}
{"bond": "C-H", "radicals_formed": "[CH2]C(=O)ON1CCC(C(=O)O)CC1=O + hydrogen atom ([H])", "enthalpy_of_homolysis_ev": 4.298}
{"bond": "C-H", "radicals_formed": "CC(=O)ON1C[CH]C(C(=O)O)CC1=O + hydrogen atom ([H])", "enthalpy_of_homolysis_ev": 4.379}
{"bond": "C-O", "radicals_formed": "CC(=O)ON1CCC([C]=O)CC1=O + hydroxyl radical ([OH])", "enthalpy_of_homolysis_ev": 4.754}
{"bond": "O-H", "radicals_formed": "CC(=O)ON1CCC(C([O])=O)CC1=O + hydrogen atom ([H])", "enthalpy_of_homolysis_ev": 4.783}

**CC(=O)ON1CCC(C(C)(C)C)CC1=O**

{"bond": "N-O", "radicals_formed": "CC([O])=O + CC(C)(C)C1CC[N]C(=O)C1", "enthalpy_of_homolysis_ev": 2.631}
{"bond": "C-O", "radicals_formed": "acetyl radical (C[C]=O) + CC(C)(C)C1CCN([O])C(=O)C1", "enthalpy_of_homolysis_ev": 3.142}
{"bond": "C-C", "radicals_formed": "CC(=O)ON1CC[CH]CC1=O + tert-butyl radical (C[C](C)C)", "enthalpy_of_homolysis_ev": 3.663}
{"bond": "C-C", "radicals_formed": "C[C](C)C1CCN(OC(C)=O)C(=O)C1 + methyl radical ([CH3])", "enthalpy_of_homolysis_ev": 3.732}
{"bond": "C-H", "radicals_formed": "CC(=O)ON1[CH]CC(C(C)(C)C)CC1=O + hydrogen atom ([H])", "enthalpy_of_homolysis_ev": 4.074}
{"bond": "C-H", "radicals_formed": "CC(=O)ON1CCC(C(C)(C)C)[CH]C1=O + hydrogen atom ([H])", "enthalpy_of_homolysis_ev": 4.074}
{"bond": "C-C", "radicals_formed": "methyl radical ([CH3]) + CC(C)(C)C1CCN(O[C]=O)C(=O)C1", "enthalpy_of_homolysis_ev": 4.144}
{"bond": "C-H", "radicals_formed": "CC(=O)ON1CC[C](C(C)(C)C)CC1=O + hydrogen atom ([H])", "enthalpy_of_homolysis_ev": 4.237}
{"bond": "C-H", "radicals_formed": "[CH2]C(=O)ON1CCC(C(C)(C)C)CC1=O + hydrogen atom ([H])", "enthalpy_of_homolysis_ev": 4.296}
{"bond": "C-H", "radicals_formed": "CC(=O)ON1C[CH]C(C(C)(C)C)CC1=O + hydrogen atom ([H])", "enthalpy_of_homolysis_ev": 4.331}
{"bond": "C-H", "radicals_formed": "[CH2]C(C)(C)C1CCN(OC(C)=O)C(=O)C1 + hydrogen atom ([H])", "enthalpy_of_homolysis_ev": 4.426}

**CC(=O)ON1CCC(C(C)=O)CC1=O**

{"bond": "N-O", "radicals_formed": "CC([O])=O + CC(=O)C1CC[N]C(=O)C1", "enthalpy_of_homolysis_ev": 2.626}
{"bond": "C-O", "radicals_formed": "acetyl radical (C[C]=O) + CC(=O)C1CCN([O])C(=O)C1", "enthalpy_of_homolysis_ev": 3.171}
{"bond": "C-C", "radicals_formed": "CC(=O)ON1CC[CH]CC1=O + acetyl radical (C[C]=O)", "enthalpy_of_homolysis_ev": 3.563}
{"bond": "C-C", "radicals_formed": "CC(=O)ON1CCC([C]=O)CC1=O + methyl radical ([CH3])", "enthalpy_of_homolysis_ev": 3.686}
{"bond": "C-H", "radicals_formed": "CC(=O)ON1CC[C](C(C)=O)CC1=O + hydrogen atom ([H])", "enthalpy_of_homolysis_ev": 3.877}
{"bond": "C-H", "radicals_formed": "CC(=O)ON1[CH]CC(C(C)=O)CC1=O + hydrogen atom ([H])", "enthalpy_of_homolysis_ev": 4.055}
{"bond": "C-H", "radicals_formed": "CC(=O)ON1CCC(C(C)=O)[CH]C1=O + hydrogen atom ([H])", "enthalpy_of_homolysis_ev": 4.118}
{"bond": "C-H", "radicals_formed": "[CH2]C(=O)C1CCN(OC(C)=O)C(=O)C1 + hydrogen atom ([H])", "enthalpy_of_homolysis_ev": 4.160}
{"bond": "C-C", "radicals_formed": "methyl radical ([CH3]) + CC(=O)C1CCN(O[C]=O)C(=O)C1", "enthalpy_of_homolysis_ev": 4.165}
{"bond": "C-H", "radicals_formed": "[CH2]C(=O)ON1CCC(C(C)=O)CC1=O + hydrogen atom ([H])", "enthalpy_of_homolysis_ev": 4.297}
{"bond": "C-H", "radicals_formed": "CC(=O)ON1C[CH]C(C(C)=O)CC1=O + hydrogen atom ([H])", "enthalpy_of_homolysis_ev": 4.369}

**CC(=O)ON1CCC(C(C)C)CC1=O**

{"bond": "N-O", "radicals_formed": "CC([O])=O + CC(C)C1CC[N]C(=O)C1", "enthalpy_of_homolysis_ev": 2.625}
{"bond": "C-O", "radicals_formed": "acetyl radical (C[C]=O) + CC(C)C1CCN([O])C(=O)C1", "enthalpy_of_homolysis_ev": 3.143}
{"bond": "C-C", "radicals_formed": "CC(=O)ON1CC[CH]CC1=O + isopropyl radical (C[CH]C)", "enthalpy_of_homolysis_ev": 3.754}
{"bond": "C-C", "radicals_formed": "C[CH]C1CCN(OC(C)=O)C(=O)C1 + methyl radical ([CH3])", "enthalpy_of_homolysis_ev": 3.794}
{"bond": "C-H", "radicals_formed": "CC(=O)ON1[CH]CC(C(C)C)CC1=O + hydrogen atom ([H])", "enthalpy_of_homolysis_ev": 4.043}
{"bond": "C-H", "radicals_formed": "CC(=O)ON1CCC(C(C)C)[CH]C1=O + hydrogen atom ([H])", "enthalpy_of_homolysis_ev": 4.100}
{"bond": "C-C", "radicals_formed": "methyl radical ([CH3]) + CC(C)C1CCN(O[C]=O)C(=O)C1", "enthalpy_of_homolysis_ev": 4.143}
{"bond": "C-H", "radicals_formed": "C[C](C)C1CCN(OC(C)=O)C(=O)C1 + hydrogen atom ([H])", "enthalpy_of_homolysis_ev": 4.192}
{"bond": "C-H", "radicals_formed": "CC(=O)ON1CC[C](C(C)C)CC1=O + hydrogen atom ([H])", "enthalpy_of_homolysis_ev": 4.229}
{"bond": "C-H", "radicals_formed": "[CH2]C(=O)ON1CCC(C(C)C)CC1=O + hydrogen atom ([H])", "enthalpy_of_homolysis_ev": 4.297}
{"bond": "C-H", "radicals_formed": "CC(=O)ON1C[CH]C(C(C)C)CC1=O + hydrogen atom ([H])", "enthalpy_of_homolysis_ev": 4.340}
{"bond": "C-H", "radicals_formed": "[CH2]C(C)C1CCN(OC(C)=O)C(=O)C1 + hydrogen atom ([H])", "enthalpy_of_homolysis_ev": 4.407}

**CC(=O)ON1CCC(C(N)=O)CC1=O**

{"bond": "N-O", "radicals_formed": "CC([O])=O + NC(=O)C1CC[N]C(=O)C1", "enthalpy_of_homolysis_ev": 2.605}
{"bond": "C-O", "radicals_formed": "acetyl radical (C[C]=O) + NC(=O)C1CCN([O])C(=O)C1", "enthalpy_of_homolysis_ev": 3.166}
{"bond": "C-C", "radicals_formed": "CC(=O)ON1CC[CH]CC1=O + N[C]=O", "enthalpy_of_homolysis_ev": 3.745}
{"bond": "C-H", "radicals_formed": "CC(=O)ON1[CH]CC(C(N)=O)CC1=O + hydrogen atom ([H])", "enthalpy_of_homolysis_ev": 4.009}
{"bond": "C-H", "radicals_formed": "CC(=O)ON1CC[C](C(N)=O)CC1=O + hydrogen atom ([H])", "enthalpy_of_homolysis_ev": 4.030}
{"bond": "C-H", "radicals_formed": "CC(=O)ON1CCC(C(N)=O)[CH]C1=O + hydrogen atom ([H])", "enthalpy_of_homolysis_ev": 4.158}
{"bond": "C-C", "radicals_formed": "methyl radical ([CH3]) + NC(=O)C1CCN(O[C]=O)C(=O)C1", "enthalpy_of_homolysis_ev": 4.160}
{"bond": "C-H", "radicals_formed": "CC(=O)ON1C[CH]C(C(N)=O)CC1=O + hydrogen atom ([H])", "enthalpy_of_homolysis_ev": 4.281}
{"bond": "C-H", "radicals_formed": "[CH2]C(=O)ON1CCC(C(N)=O)CC1=O + hydrogen atom ([H])", "enthalpy_of_homolysis_ev": 4.297}
{"bond": "C-N", "radicals_formed": "CC(=O)ON1CCC([C]=O)CC1=O + amino radical ([NH2])", "enthalpy_of_homolysis_ev": 4.317}
{"bond": "N-H", "radicals_formed": "CC(=O)ON1CCC(C([NH])=O)CC1=O + hydrogen atom ([H])", "enthalpy_of_homolysis_ev": 4.877}

**CC(=O)ON1CCC(C2CC2)CC1=O**

{"bond": "N-O", "radicals_formed": "CC([O])=O + O=C1CC(C2CC2)CC[N]1", "enthalpy_of_homolysis_ev": 2.631}
{"bond": "C-O", "radicals_formed": "acetyl radical (C[C]=O) + [O]N1CCC(C2CC2)CC1=O", "enthalpy_of_homolysis_ev": 3.147}
{"bond": "C-H", "radicals_formed": "CC(=O)ON1[CH]CC(C2CC2)CC1=O + hydrogen atom ([H])", "enthalpy_of_homolysis_ev": 4.058}
{"bond": "C-C", "radicals_formed": "methyl radical ([CH3]) + O=[C]ON1CCC(C2CC2)CC1=O", "enthalpy_of_homolysis_ev": 4.145}
{"bond": "C-H", "radicals_formed": "CC(=O)ON1CCC(C2CC2)[CH]C1=O + hydrogen atom ([H])", "enthalpy_of_homolysis_ev": 4.152}
{"bond": "C-H", "radicals_formed": "CC(=O)ON1CC[C](C2CC2)CC1=O + hydrogen atom ([H])", "enthalpy_of_homolysis_ev": 4.189}
{"bond": "C-C", "radicals_formed": "CC(=O)ON1CC[CH]CC1=O + [CH]1CC1", "enthalpy_of_homolysis_ev": 4.294}
{"bond": "C-H", "radicals_formed": "[CH2]C(=O)ON1CCC(C2CC2)CC1=O + hydrogen atom ([H])", "enthalpy_of_homolysis_ev": 4.297}
{"bond": "C-H", "radicals_formed": "CC(=O)ON1C[CH]C(C2CC2)CC1=O + hydrogen atom ([H])", "enthalpy_of_homolysis_ev": 4.363}
{"bond": "C-H", "radicals_formed": "CC(=O)ON1CCC([C]2CC2)CC1=O + hydrogen atom ([H])", "enthalpy_of_homolysis_ev": 4.630}
{"bond": "C-H", "radicals_formed": "CC(=O)ON1CCC(C2[CH]C2)CC1=O + hydrogen atom ([H])", "enthalpy_of_homolysis_ev": 4.733}

**CC(=O)ON1CCC(CO)CC1=O**

{"bond": "N-O", "radicals_formed": "CC([O])=O + O=C1CC(CO)CC[N]1", "enthalpy_of_homolysis_ev": 2.652}
{"bond": "C-O", "radicals_formed": "acetyl radical (C[C]=O) + [O]N1CCC(CO)CC1=O", "enthalpy_of_homolysis_ev": 3.163}
{"bond": "C-C", "radicals_formed": "CC(=O)ON1CC[CH]CC1=O + [CH2]O", "enthalpy_of_homolysis_ev": 3.774}
{"bond": "C-H", "radicals_formed": "CC(=O)ON1[CH]CC(CO)CC1=O + hydrogen atom ([H])", "enthalpy_of_homolysis_ev": 4.050}
{"bond": "C-H", "radicals_formed": "CC(=O)ON1CCC([CH]O)CC1=O + hydrogen atom ([H])", "enthalpy_of_homolysis_ev": 4.124}
{"bond": "C-O", "radicals_formed": "[CH2]C1CCN(OC(C)=O)C(=O)C1 + hydroxyl radical ([OH])", "enthalpy_of_homolysis_ev": 4.135}
{"bond": "C-H", "radicals_formed": "CC(=O)ON1CCC(CO)[CH]C1=O + hydrogen atom ([H])", "enthalpy_of_homolysis_ev": 4.136}
{"bond": "C-C", "radicals_formed": "methyl radical ([CH3]) + O=[C]ON1CCC(CO)CC1=O", "enthalpy_of_homolysis_ev": 4.158}
{"bond": "C-H", "radicals_formed": "CC(=O)ON1CC[C](CO)CC1=O + hydrogen atom ([H])", "enthalpy_of_homolysis_ev": 4.307}
{"bond": "C-H", "radicals_formed": "[CH2]C(=O)ON1CCC(CO)CC1=O + hydrogen atom ([H])", "enthalpy_of_homolysis_ev": 4.331}
{"bond": "C-H", "radicals_formed": "CC(=O)ON1C[CH]C(CO)CC1=O + hydrogen atom ([H])", "enthalpy_of_homolysis_ev": 4.374}
{"bond": "O-H", "radicals_formed": "CC(=O)ON1CCC(C[O])CC1=O + hydrogen atom ([H])", "enthalpy_of_homolysis_ev": 4.560}